# Conformers, calculated (gas phase, atoms numbered as in the SMILES, hydrogens last, machine-learned potential, ±0.1 kcal/mol)

## C/N=C(/Cc1ccco1)c1ccc([N+](=O)[O-])cc1

conformer	shape	energy above the lowest (kcal/mol)
1	N2-C3-C4-C5 -127°; C3-C4-C5-C6 -115°; N2-C3-C10-C11 89°; C12-C13-N14-O15 178°	0.00
2	N2-C3-C4-C5 -127°; C3-C4-C5-C6 -117°; N2-C3-C10-C11 -109°; C12-C13-N14-O15 178°	0.07
3	N2-C3-C4-C5 -123°; C3-C4-C5-C6 85°; N2-C3-C10-C11 -98°; C12-C13-N14-O15 -180°	0.37

## C/N=C(\Cc1cccs1)C(=O)O

conformer	shape	energy above the lowest (kcal/mol)
1	N2-C3-C4-C5 -91°; C3-C4-C5-C6 -86°; N2-C3-C10-O11 -179°; C3-C10-O12-H21 0°; hydrogen bond O12-H···N2 1.95 Å	0.00
2	N2-C3-C4-C5 85°; C3-C4-C5-C6 -110°; N2-C3-C10-O11 -179°; C3-C10-O12-H21 0°; hydrogen bond O12-H···N2 1.96 Å	0.68
3	N2-C3-C4-C5 79°; C3-C4-C5-C6 -8°; N2-C3-C10-O11 179°; C3-C10-O12-H21 1°; hydrogen bond O12-H···N2 1.95 Å	1.10
4	N2-C3-C4-C5 -96°; C3-C4-C5-C6 -83°; N2-C3-C10-O11 -173°; C3-C10-O12-H21 -180°	5.11

## C/N=C(/Cc1cccs1)[C@H]1CO1

conformer	shape	energy above the lowest (kcal/mol)
1	N2-C3-C4-C5 -105°; C3-C4-C5-C6 -115°; N2-C3-C10-C11 114°	0.00
2	N2-C3-C4-C5 -104°; C3-C4-C5-C6 58°; N2-C3-C10-C11 116°	0.43
3	N2-C3-C4-C5 114°; C3-C4-C5-C6 99°; N2-C3-C10-C11 88°	1.18
4	N2-C3-C4-C5 103°; C3-C4-C5-C6 -76°; N2-C3-C10-C11 105°	1.37
5	N2-C3-C4-C5 -126°; C3-C4-C5-C6 64°; N2-C3-C10-C11 -122°	2.35

## C/N=C(\Cc1cccs1)[C@H]1CO1

conformer	shape	energy above the lowest (kcal/mol)
1	N2-C3-C4-C5 -81°; C3-C4-C5-C6 9°; N2-C3-C10-C11 145°	0.00
2	N2-C3-C4-C5 -66°; C3-C4-C5-C6 135°; N2-C3-C10-C11 145°	0.69
3	N2-C3-C4-C5 74°; C3-C4-C5-C6 54°; N2-C3-C10-C11 142°	1.09
4	N2-C3-C4-C5 -70°; C3-C4-C5-C6 -42°; N2-C3-C10-C11 31°	3.25
5	N2-C3-C4-C5 117°; C3-C4-C5-C6 96°; N2-C3-C10-C11 55°	3.26

## C/N=C(/Cc1cccs1)c1ccc(C#N)cc1

conformer	shape	energy above the lowest (kcal/mol)
1	N2-C3-C4-C5 -117°; C3-C4-C5-C6 -108°; N2-C3-C10-C11 82°	0.00
2	N2-C3-C4-C5 -116°; C3-C4-C5-C6 -109°; N2-C3-C10-C11 -108°	0.01
3	N2-C3-C4-C5 116°; C3-C4-C5-C6 -74°; N2-C3-C10-C11 109°	0.31
4	N2-C3-C4-C5 115°; C3-C4-C5-C6 -68°; N2-C3-C10-C11 -98°	0.34

## C/N=C(\Cc1cccs1)c1ccc(C#N)cc1

conformer	shape	energy above the lowest (kcal/mol)
1	N2-C3-C4-C5 93°; C3-C4-C5-C6 -16°; N2-C3-C10-C11 -163°	0.00
2	N2-C3-C4-C5 92°; C3-C4-C5-C6 -10°; N2-C3-C10-C11 -163°	0.03
3	N2-C3-C4-C5 -100°; C3-C4-C5-C6 -147°; N2-C3-C10-C11 169°	0.63